## Conformers (calculated, isolated molecules, atoms numbered as in the SMILES, hydrogens last, from a machine-learned potential, ±0.1 kcal/mol)

### NNC(=O)NCl

conformer: shape, relative energy (kcal/mol)
- 1: H7-N1-N2-C3 42°; N1-N2-C3-O4 6°; N2-C3-N5-Cl6 29°, 0.00
- 2: H7-N1-N2-C3 -99°; N1-N2-C3-O4 170°; N2-C3-N5-Cl6 -157°, 2.06
- 3: H7-N1-N2-C3 87°; N1-N2-C3-O4 -10°; N2-C3-N5-Cl6 168°, 2.41
- 4: H7-N1-N2-C3 83°; N1-N2-C3-O4 154°; N2-C3-N5-Cl6 -53°, 3.55
- 5: H7-N1-N2-C3 36°; N1-N2-C3-O4 -161°; N2-C3-N5-Cl6 165°, 4.75

### NNC(=O)NOc1ccccc1

- 1: H13-N1-N2-C3 36°; N1-N2-C3-O4 8°; N2-C3-N5-O6 26°; C3-N5-O6-C7 -118°; N5-O6-C7-C8 -176°, 0.00
- 2: H13-N1-N2-C3 36°; N1-N2-C3-O4 -155°; N2-C3-N5-O6 45°; C3-N5-O6-C7 -133°; N5-O6-C7-C8 -1°, 4.10
- 3: H13-N1-N2-C3 -26°; N1-N2-C3-O4 -12°; N2-C3-N5-O6 161°; C3-N5-O6-C7 102°; N5-O6-C7-C8 -2°, 4.31